## Conformers of NC[C@@]1(C#CS(N)(=O)=O)CC[C@H]2[C@@H](B(O)O)CSC[C@]2(C(N)=O)C1, calculated (isolated molecules, atoms numbered as in the SMILES, hydrogens last, ±0.4 kJ/mol)

conformer: shape, energy above the lowest (kJ/mol)
1: H25-N1-C2-C3 -58°; N1-C2-C3-C4 61°; C5-S6-N7-H29 -66°; C12-C13-B14-O15 103°; C13-B14-O15-H37 -11°, 0.00
2: H25-N1-C2-C3 67°; N1-C2-C3-C4 62°; C5-S6-N7-H29 68°; C12-C13-B14-O15 64°; C13-B14-O15-H37 -6°; hydrogen bond O15-H···O23 1.83 Å, 0.55
3: H25-N1-C2-C3 69°; N1-C2-C3-C4 63°; C5-S6-N7-H29 -116°; C12-C13-B14-O15 140°; C13-B14-O15-H37 173°; C2 on C3 axial; C4 on C3 equatorial; C13 on C12 equatorial; C19 on C20 equatorial; C21 on C20 axial; C11 on C12 equatorial; B14 on C13 axial; C21 on C20 axial; C24 on C20 equatorial; hydrogen bond N1-H···O23 2.22 Å, 8.13
4: H25-N1-C2-C3 -82°; N1-C2-C3-C4 59°; C5-S6-N7-H29 -116°; C12-C13-B14-O15 110°; C13-B14-O15-H37 -14°; C2 on C3 axial; C4 on C3 equatorial; C13 on C12 equatorial; C19 on C20 equatorial; C21 on C20 axial; C11 on C12 equatorial; B14 on C13 axial; C21 on C20 axial; C24 on C20 equatorial; hydrogen bond N22-H···O16 2.28 Å, 10.38
5: H25-N1-C2-C3 67°; N1-C2-C3-C4 -62°; C5-S6-N7-H29 -66°; C12-C13-B14-O15 130°; C13-B14-O15-H37 180°, 38.44